Effects of one substituent, calculated (gas phase, 298.15 K, from a machine-learned potential, ±2 kJ/mol)

Bond dissociation enthalpy:

{"substituent": "hydroxymethyl", "molecule": "NCc1nc2ccc(CO)cc2[nH]1", "product": "NCc1nc2c[c]c(CO)cc2[nH]1 + [H]", "bond_dissociation_enthalpy_kj_per_mol": 473}
{"substituent": "isopropyl", "molecule": "CC(C)c1ccc2nc(CN)[nH]c2c1", "product": "CC(C)c1[c]cc2nc(CN)[nH]c2c1 + [H]", "bond_dissociation_enthalpy_kj_per_mol": 470}
{"substituent": "methyl", "molecule": "Cc1ccc2nc(CN)[nH]c2c1", "product": "Cc1[c]cc2nc(CN)[nH]c2c1 + [H]", "bond_dissociation_enthalpy_kj_per_mol": 472}
{"substituent": "trifluoromethyl", "molecule": "NCc1nc2ccc(C(F)(F)F)cc2[nH]1", "product": "NCc1nc2c[c]c(C(F)(F)F)cc2[nH]1 + [H]", "bond_dissociation_enthalpy_kj_per_mol": 478}
{"substituent": "carboxy", "molecule": "NCc1nc2ccc(C(=O)O)cc2[nH]1", "product": "NCc1nc2c[c]c(C(=O)O)cc2[nH]1 + [H]", "bond_dissociation_enthalpy_kj_per_mol": 477}
{"substituent": "vinyl", "molecule": "C=Cc1ccc2nc(CN)[nH]c2c1", "product": "C=Cc1[c]cc2nc(CN)[nH]c2c1 + [H]", "bond_dissociation_enthalpy_kj_per_mol": 470}
{"substituent": "H", "molecule": "NCc1nc2ccccc2[nH]1", "product": "NCc1nc2c[c]ccc2[nH]1 + [H]", "bond_dissociation_enthalpy_kj_per_mol": 473}
{"substituent": "benzyl", "molecule": "NCc1nc2ccc(Cc3ccccc3)cc2[nH]1", "product": "NCc1nc2c[c]c(Cc3ccccc3)cc2[nH]1 + [H]", "bond_dissociation_enthalpy_kj_per_mol": 472}

{"substituent": "carbamoyl", "molecule": "CP(C)C(O)(C#N)CC(N)=O", "product": "CP(C)[C](O)CC(N)=O + [C]#N", "bond_dissociation_enthalpy_kj_per_mol": 453}
{"substituent": "dihydroxyboryl", "molecule": "CP(C)C(O)(C#N)CB(O)O", "product": "CP(C)[C](O)CB(O)O + [C]#N", "bond_dissociation_enthalpy_kj_per_mol": 462}
{"substituent": "4-(trifluoromethyl)phenyl", "molecule": "CP(C)C(O)(C#N)Cc1ccc(C(F)(F)F)cc1", "product": "CP(C)[C](O)Cc1ccc(C(F)(F)F)cc1 + [C]#N", "bond_dissociation_enthalpy_kj_per_mol": 462}
{"substituent": "H", "molecule": "CP(C)C(C)(O)C#N", "product": "C[C](O)P(C)C + [C]#N", "bond_dissociation_enthalpy_kj_per_mol": 458}
{"substituent": "4-chlorophenyl", "molecule": "CP(C)C(O)(C#N)Cc1ccc(Cl)cc1", "product": "CP(C)[C](O)Cc1ccc(Cl)cc1 + [C]#N", "bond_dissociation_enthalpy_kj_per_mol": 464}
{"substituent": "silyl", "molecule": "CP(C)C(O)(C#N)C[SiH3]", "product": "CP(C)[C](O)C[SiH3] + [C]#N", "bond_dissociation_enthalpy_kj_per_mol": 450}
{"substituent": "cyanomethyl", "molecule": "CP(C)C(O)(C#N)CCC#N", "product": "CP(C)[C](O)CCC#N + [C]#N", "bond_dissociation_enthalpy_kj_per_mol": 451}
{"substituent": "4-pyridyl", "molecule": "CP(C)C(O)(C#N)Cc1ccncc1", "product": "CP(C)[C](O)Cc1ccncc1 + [C]#N", "bond_dissociation_enthalpy_kj_per_mol": 461}

Proton affinity:

{"substituent": "methylthio", "molecule": "CSCNC(=O)OCC(C)C", "product": "CSCNC(=[OH+])OCC(C)C", "proton_affinity_kj_per_mol": 892}
{"substituent": "methyl", "molecule": "CCNC(=O)OCC(C)C", "product": "CCNC(=[OH+])OCC(C)C", "proton_affinity_kj_per_mol": 885}
{"substituent": "methoxycarbonyl", "molecule": "COC(=O)CNC(=O)OCC(C)C", "product": "COC(=O)CNC(=[OH+])OCC(C)C", "proton_affinity_kj_per_mol": 907}
{"substituent": "cyano", "molecule": "CC(C)COC(=O)NCC#N", "product": "CC(C)COC(=[OH+])NCC#N", "proton_affinity_kj_per_mol": 835}
{"substituent": "methylsulfonyl", "molecule": "CC(C)COC(=O)NCS(C)(=O)=O", "product": "CC(C)COC(=[OH+])NCS(C)(=O)=O", "proton_affinity_kj_per_mol": 877}
{"substituent": "acetamido", "molecule": "CC(=O)NCNC(=O)OCC(C)C", "product": "CC(=O)NCNC(=[OH+])OCC(C)C", "proton_affinity_kj_per_mol": 938}
{"substituent": "fluoro", "molecule": "CC(C)COC(=O)NCF", "product": "CC(C)COC(=[OH+])NCF", "proton_affinity_kj_per_mol": 845}
{"substituent": "acetyl", "molecule": "CC(=O)CNC(=O)OCC(C)C", "product": "CC(=O)CNC(=[OH+])OCC(C)C", "proton_affinity_kj_per_mol": 901}